**Conformers, calculated (isolated molecules, atoms numbered as in the SMILES, hydrogens last, machine-learned potential, ±0.4 kJ/mol)**

CS/C=C/C=C\c1ccccc1:

{"conformer": "1", "shape": "C1-S2-C3-C4 0°; C3-C4-C5-C6 176°; C5-C6-C7-C8 142°", "energy_above_the_lowest_kj_per_mol": 0.0}
{"conformer": "2", "shape": "C1-S2-C3-C4 150°; C3-C4-C5-C6 -177°; C5-C6-C7-C8 -141°", "energy_above_the_lowest_kj_per_mol": 7.8}
{"conformer": "3", "shape": "C1-S2-C3-C4 -161°; C3-C4-C5-C6 -178°; C5-C6-C7-C8 41°", "energy_above_the_lowest_kj_per_mol": 7.9}
{"conformer": "4", "shape": "C1-S2-C3-C4 -168°; C3-C4-C5-C6 174°; C5-C6-C7-C8 143°", "energy_above_the_lowest_kj_per_mol": 8.0}
{"conformer": "5", "shape": "C1-S2-C3-C4 164°; C3-C4-C5-C6 35°; C5-C6-C7-C8 -131°", "energy_above_the_lowest_kj_per_mol": 22.9}

CS/C=C\C=C/c1ccccc1:

{"conformer": "1", "shape": "C1-S2-C3-C4 157°; C3-C4-C5-C6 169°; C5-C6-C7-C8 -38°", "energy_above_the_lowest_kj_per_mol": 0.0}
{"conformer": "2", "shape": "C1-S2-C3-C4 -59°; C3-C4-C5-C6 169°; C5-C6-C7-C8 143°", "energy_above_the_lowest_kj_per_mol": 8.9}